Calculated conformers (gas phase, atoms numbered as in the SMILES, hydrogens last, ±0.1 kcal/mol)

**Cc1nncc(CO)n1**

conformer  shape                                                                energy above the lowest (kcal/mol)
1          C5-C6-C7-O8 -179°; C6-C7-O8-H16 -2°; hydrogen bond O8-H···N9 2.02 Å  0.00
2          C5-C6-C7-O8 1°; C6-C7-O8-H16 -180°                                   1.53

**C=C(CO/C=C/CCl)c1ccc([N+](=O)[O-])cc1**

conformer  shape                                                                                        energy above the lowest (kcal/mol)
1          C1-C2-C3-O4 -145°; C2-C3-O4-C5 65°; C3-O4-C5-C6 5°; C5-C6-C7-Cl8 111°; C1-C2-C9-C10 41°      0.00
2          C1-C2-C3-O4 -127°; C2-C3-O4-C5 -175°; C3-O4-C5-C6 -2°; C5-C6-C7-Cl8 -113°; C1-C2-C9-C10 29°  0.12
3          C1-C2-C3-O4 -128°; C2-C3-O4-C5 -179°; C3-O4-C5-C6 0°; C5-C6-C7-Cl8 113°; C1-C2-C9-C10 30°    0.18
4          C1-C2-C3-O4 102°; C2-C3-O4-C5 180°; C3-O4-C5-C6 -1°; C5-C6-C7-Cl8 -112°; C1-C2-C9-C10 -151°  0.29
5          C1-C2-C3-O4 103°; C2-C3-O4-C5 178°; C3-O4-C5-C6 2°; C5-C6-C7-Cl8 114°; C1-C2-C9-C10 27°      0.34

**C=C(CO/C=C\CCl)c1ccc([N+](=O)[O-])cc1**

conformer  shape                                                                                         energy above the lowest (kcal/mol)
1          C1-C2-C3-O4 135°; C2-C3-O4-C5 -63°; C3-O4-C5-C6 146°; C5-C6-C7-Cl8 -116°; C1-C2-C9-C10 -32°   0.00
2          C1-C2-C3-O4 133°; C2-C3-O4-C5 -66°; C3-O4-C5-C6 141°; C5-C6-C7-Cl8 112°; C1-C2-C9-C10 -36°    1.23
3          C1-C2-C3-O4 -103°; C2-C3-O4-C5 -170°; C3-O4-C5-C6 157°; C5-C6-C7-Cl8 -98°; C1-C2-C9-C10 -29°  1.36
4          C1-C2-C3-O4 121°; C2-C3-O4-C5 109°; C3-O4-C5-C6 -150°; C5-C6-C7-Cl8 110°; C1-C2-C9-C10 140°   1.92

**C=CC[C@@](O)(CC(F)F)OC**

conformer  shape                                                                                       energy above the lowest (kcal/mol)
1          C1-C2-C3-C4 -120°; C2-C3-C4-O5 -62°; C3-C4-O5-H17 177°; C3-C4-C6-C7 72°; C4-C6-C7-F8 174°   0.00
2          C1-C2-C3-C4 119°; C2-C3-C4-O5 179°; C3-C4-O5-H17 -52°; C3-C4-C6-C7 -68°; C4-C6-C7-F8 -171°  0.06
3          C1-C2-C3-C4 -127°; C2-C3-C4-O5 -64°; C3-C4-O5-H17 -60°; C3-C4-C6-C7 56°; C4-C6-C7-F8 70°    1.00
4          C1-C2-C3-C4 35°; C2-C3-C4-O5 -70°; C3-C4-O5-H17 171°; C3-C4-C6-C7 168°; C4-C6-C7-F8 178°    1.09
5          C1-C2-C3-C4 -123°; C2-C3-C4-O5 33°; C3-C4-O5-H17 168°; C3-C4-C6-C7 169°; C4-C6-C7-F8 177°   1.62

**CO[C@@H]1CC[C@@H](C(N)=O)[C@@H](NO)C1**

conformer  shape                                                                                                                                                                                            energy above the lowest (kcal/mol)
1          C1-O2-C3-C4 -74°; C5-C6-C7-N8 -146°; C6-C7-N8-H23 -170°; C6-C10-N11-O12 -82°; C10-N11-O12-H27 104°; O2 on C3 equatorial; C7 on C6 equatorial; N11 on C10 axial; hydrogen bond O12-H···O9 2.16 Å  0.00
2          C1-O2-C3-C4 -72°; C5-C6-C7-N8 -105°; C6-C7-N8-H23 -3°; C6-C10-N11-O12 -164°; C10-N11-O12-H27 -127°; O2 on C3 equatorial; C7 on C6 equatorial; N11 on C10 axial; hydrogen bond N11-H···O9 2.05 Å  0.60
3          C1-O2-C3-C4 -164°; C5-C6-C7-N8 45°; C6-C7-N8-H23 174°; C6-C10-N11-O12 52°; C10-N11-O12-H27 130°; O2 on C3 equatorial; C7 on C6 equatorial; N11 on C10 axial; hydrogen bond N8-H···O12 2.21 Å     2.73
4          C1-O2-C3-C4 68°; C5-C6-C7-N8 -91°; C6-C7-N8-H23 -3°; C6-C10-N11-O12 -167°; C10-N11-O12-H27 -126°; O2 on C3 equatorial; C7 on C6 equatorial; N11 on C10 axial; hydrogen bond N11-H···O9 2.04 Å    2.86
5          C1-O2-C3-C4 -74°; C5-C6-C7-N8 119°; C6-C7-N8-H23 -8°; C6-C10-N11-O12 70°; C10-N11-O12-H27 -125°; O2 on C3 equatorial; C7 on C6 equatorial; N11 on C10 axial                                      2.92

**CO[C@@H]1CC[C@@H](C(N)=O)[C@H](NO)C1**

conformer  shape                                                                                                                                                                                   energy above the lowest (kcal/mol)
1          C1-O2-C3-C4 -165°; C5-C6-C7-N8 -144°; C6-C7-N8-H23 -12°; C6-C10-N11-O12 -49°; C10-N11-O12-H27 -124°; O2 on C3 equatorial; C7 on C6 equatorial; N11 on C10 equatorial                    0.00
2          C1-O2-C3-C4 -71°; C5-C6-C7-N8 -94°; C6-C7-N8-H23 -175°; C6-C10-N11-O12 -50°; C10-N11-O12-H27 -124°; O2 on C3 equatorial; C7 on C6 equatorial; N11 on C10 equatorial                     0.61
3          C1-O2-C3-C4 -167°; C5-C6-C7-N8 -79°; C6-C7-N8-H23 -9°; C6-C10-N11-O12 174°; C10-N11-O12-H27 125°; O2 on C3 equatorial; C7 on C6 equatorial; N11 on C10 equatorial                       1.44
4          C1-O2-C3-C4 -164°; C5-C6-C7-N8 -148°; C6-C7-N8-H23 168°; C6-C10-N11-O12 90°; C10-N11-O12-H27 -102°; O2 on C3 equatorial; C7 on C6 equatorial; N11 on C10 equatorial                     2.07
5          C1-O2-C3-C4 -165°; C5-C6-C7-N8 -168°; C6-C7-N8-H23 174°; C6-C10-N11-O12 178°; C10-N11-O12-H27 -124°; O2 on C3 axial; C7 on C6 axial; N11 on C10 axial; hydrogen bond N11-H···O2 2.15 Å  2.43